**Reaction enthalpies from bond strengths, computed (isolated molecules, 298.15 K, bond dissociation enthalpies in kcal/mol, ±0.6 kcal/mol)**

CC(C)c1ccc2cc(C3CC3)oc2c1 + hydrogen peroxide (OO) → hydroxycyclopropane (OC1CC1) + CC(C)c1ccc2cc(O)oc2c1; broken C-C in CC(C)c1ccc2cc(C3CC3)oc2c1 122.4, O-O in hydrogen peroxide (OO) 50.1; formed C-O in hydroxycyclopropane (OC1CC1) 102.7, C-O in CC(C)c1ccc2cc(O)oc2c1 119.3; ΔH 172.5 - 222.0 = -49.5 kcal/mol

CC(O)(C#N)c1ccc(F)cc1 + hydrogen peroxide (OO) → water (O) + N#CC(O)(CO)c1ccc(F)cc1; broken H-C in CC(O)(C#N)c1ccc(F)cc1 104.4, O-O in hydrogen peroxide (OO) 50.1; formed H-O in water (O) 118.6, C-O in N#CC(O)(CO)c1ccc(F)cc1 98.8; ΔH 154.5 - 217.4 = -62.9 kcal/mol

O=NOC[N+](=O)[O-] + chloromethane (CCl) → nitromethane (C[N+](=O)[O-]) + O=NOCCl; broken N-C in O=NOC[N+](=O)[O-] 56.9, C-Cl in chloromethane (CCl) 83.6; formed N-C in nitromethane (C[N+](=O)[O-]) 60.5, C-Cl in O=NOCCl 81.3; ΔH 140.5 - 141.8 = -1.3 kcal/mol

CC(C)(C)C1CCCC(C(=O)O)O1 + chloromethane (CCl) → acetic acid (CC(=O)O) + CC(C)(C)C1CCCC(Cl)O1; broken C-C in CC(C)(C)C1CCCC(C(=O)O)O1 88.9, C-Cl in chloromethane (CCl) 83.6; formed C-C in acetic acid (CC(=O)O) 93.8, C-Cl in CC(C)(C)C1CCCC(Cl)O1 85.5; ΔH 172.5 - 179.3 = -6.8 kcal/mol

NC(=O)Nc1ccc([N+](=O)[O-])cc1 + chloromethane (CCl) → CNc1ccc([N+](=O)[O-])cc1 + NC(=O)Cl; broken N-C in NC(=O)Nc1ccc([N+](=O)[O-])cc1 82.5, C-Cl in chloromethane (CCl) 83.6; formed N-C in CNc1ccc([N+](=O)[O-])cc1 75.3, C-Cl in NC(=O)Cl 84.4; ΔH 166.1 - 159.7 = 6.4 kcal/mol

CC(=O)CCNC(=O)C(N)F + bromine (BrBr) → NC(F)C(=O)NCBr + CC(=O)CBr; broken C-C in CC(=O)CCNC(=O)C(N)F 80.2, Br-Br in bromine (BrBr) 46.0; formed C-Br in NC(F)C(=O)NCBr 63.8, C-Br in CC(=O)CBr 62.5; ΔH 126.2 - 126.3 = -0.1 kcal/mol